Bonds broken and formed, calculated (gas phase, 298.15 K, bond dissociation enthalpies in kcal/mol, ±0.5 kcal/mol)

COCC1C=CCCC1N + chlorine, ClCl → hydrogen chloride, Cl + COCC1(Cl)C=CCCC1N: ΔH -32.3 kcal/mol
  broken: H-C in COCC1C=CCCC1N 83.5, Cl-Cl in chlorine, ClCl 57.8
  formed: H-Cl in hydrogen chloride, Cl 103.0, C-Cl in COCC1(Cl)C=CCCC1N 70.6